**Computed acidities (gas phase, 298.15 K, ±0.5 kcal/mol)**

NCCC(O)O

{"ion_formed": "NCCC([O-])O", "atom": "O", "deprotonation_enthalpy_kcal_per_mol": 361.9}

CN1CC(CCO)C1

{"ion_formed": "CN1CC(CC[O-])C1", "atom": "O", "deprotonation_enthalpy_kcal_per_mol": 374.7}

CC(=O)OC=CCO

{"ion_formed": "[CH2-]C(=O)OC=CCO", "atom": "C", "deprotonation_enthalpy_kcal_per_mol": 358.4}
{"ion_formed": "CC(=O)OC=CC[O-]", "atom": "O", "deprotonation_enthalpy_kcal_per_mol": 370.2}

NC(O)C(=O)OCF

{"ion_formed": "NC([O-])C(=O)OCF", "atom": "O", "deprotonation_enthalpy_kcal_per_mol": 356.7}
{"ion_formed": "N[C-](O)C(=O)OCF", "atom": "C", "deprotonation_enthalpy_kcal_per_mol": 364.0}
{"ion_formed": "[NH-]C(O)C(=O)OCF", "atom": "N", "deprotonation_enthalpy_kcal_per_mol": 370.3}